## Conformers, calculated (isolated molecules, atoms numbered as in the SMILES, hydrogens last, ±0.1 kcal/mol)

### C=C[C@H]1CC[C@@]1(C=C)CCO

conformer: shape | ΔE (kcal/mol)
1: C1-C2-C3-C4 0°; C5-C6-C7-C8 -119°; C5-C6-C9-C10 178°; C6-C9-C10-O11 77°; C9-C10-O11-H27 -70° | 0.00
2: C1-C2-C3-C4 135°; C5-C6-C7-C8 12°; C5-C6-C9-C10 -75°; C6-C9-C10-O11 178°; C9-C10-O11-H27 -63° | 0.41
3: C1-C2-C3-C4 134°; C5-C6-C7-C8 16°; C5-C6-C9-C10 -79°; C6-C9-C10-O11 67°; C9-C10-O11-H27 -177° | 0.43
4: C1-C2-C3-C4 126°; C5-C6-C7-C8 -118°; C5-C6-C9-C10 179°; C6-C9-C10-O11 -177°; C9-C10-O11-H27 63° | 1.10

### C=C[C@H]1CC[C@]1(CC)CNO

1: C1-C2-C3-C4 134°; C5-C6-C7-C8 -76°; C5-C6-C9-N10 -169°; C6-C9-N10-O11 -173°; C9-N10-O11-H28 -125° | 0.00
2: C1-C2-C3-C4 134°; C5-C6-C7-C8 176°; C5-C6-C9-N10 78°; C6-C9-N10-O11 -167°; C9-N10-O11-H28 -126° | 0.15
3: C1-C2-C3-C4 136°; C5-C6-C7-C8 -71°; C5-C6-C9-N10 -175°; C6-C9-N10-O11 165°; C9-N10-O11-H28 125° | 0.28
4: C1-C2-C3-C4 134°; C5-C6-C7-C8 175°; C5-C6-C9-N10 -46°; C6-C9-N10-O11 176°; C9-N10-O11-H28 125° | 1.44

### C=C[C@H]1CC[C@@]1(CC)CNO

1: C1-C2-C3-C4 -3°; C5-C6-C7-C8 71°; C5-C6-C9-N10 177°; C6-C9-N10-O11 -175°; C9-N10-O11-H28 -126° | 0.00
2: C1-C2-C3-C4 129°; C5-C6-C7-C8 -168°; C5-C6-C9-N10 -70°; C6-C9-N10-O11 -91°; C9-N10-O11-H28 128° | 1.07
3: C1-C2-C3-C4 7°; C5-C6-C7-C8 -167°; C5-C6-C9-N10 -70°; C6-C9-N10-O11 -74°; C9-N10-O11-H28 -124° | 1.26
4: C1-C2-C3-C4 1°; C5-C6-C7-C8 76°; C5-C6-C9-N10 179°; C6-C9-N10-O11 -169°; C9-N10-O11-H28 -125° | 1.75
5: C1-C2-C3-C4 2°; C5-C6-C7-C8 71°; C5-C6-C9-N10 -173°; C6-C9-N10-O11 -52°; C9-N10-O11-H28 -127° | 1.84